Calculated forces (±0.014 nN), one bond to hydrogen stretched or pressed. Atoms in the order of the SMILES, hydrogens last

molecule                             bond     relaxed length (pm)  length (pm)  force on H, away from its neighbour (nN)  energy above the relaxed shape (zJ)
C[S@@](=O)/C=C/[C@H]1C[C@H]1c1cccs1  C1–H15   108.7                119.7        -4.327                                    26
CC(=O)/C=N/CF                        C1–H9    108.5                119.4        -4.399                                    27
C#C[C@@H](O)/C=C\C(=O)c1ccccc1       O4–H17   96.7                 116.0        -7.756                                    94
CC(C)C[C@@](O)(C#N)CCl               O6–H20   96.5                 84.8         14.053                                    71
C=C[C@@H](OC(C)=O)S/C=C/[S@@](C)=O   C2–H16   108.2                129.9        -6.677                                    89
C=C(C)CC(=O)C=O                      C4–H14   108.9                141.6        -7.181                                    159
CC[C@@H](C)OC(=O)CNC(C)=O            C11–H27  108.7                119.6        -4.264                                    25